Calculated positions (Å), relaxed molecules. Atoms in the order of the SMILES, hydrogens last

atom	x (Å)	y (Å)	z (Å)
O1	1.608	4.964	-2.867
C2	0.396	4.469	-2.308
C3	0.570	4.039	-0.890
C4	0.367	2.781	-0.469
C5	0.547	2.361	0.906
C6	0.371	1.110	1.382
C7	-0.018	-0.055	0.613
C8	-0.151	-1.277	1.153
C9	-0.525	-2.500	0.403
C10	0.389	-3.750	0.515
C11	-0.880	-4.628	0.493
C12	-1.680	-3.387	0.940
H13	2.273	4.280	-2.764
H14	0.001	3.640	-2.902
H15	-0.307	5.298	-2.379
H16	0.902	4.797	-0.188
H17	0.044	2.043	-1.195
H18	0.849	3.135	1.602
H19	0.543	0.940	2.439
H20	-0.203	0.062	-0.448
H21	0.035	-1.403	2.218
H22	-0.698	-2.262	-0.648
H23	1.140	-3.895	-0.258
H24	0.870	-3.779	1.492
H25	-1.138	-4.920	-0.524
H26	-0.902	-5.508	1.133
H27	-1.730	-3.324	2.027
H28	-2.673	-3.227	0.527

SMILES: OC/C=C/C=C\C=C\C1CCC1

atom	x (Å)	y (Å)	z (Å)
C1	-1.005	1.823	-0.403
S2	0.749	1.848	-0.007
C3	1.171	0.145	-0.463
C4	0.558	-0.878	0.421
O5	1.054	-0.903	1.683
C6	-0.405	-1.699	0.007
F7	-0.921	-2.601	0.877
H8	-1.527	1.073	0.187
H9	-1.395	2.806	-0.153
H10	-1.163	1.636	-1.464
H11	0.883	-0.034	-1.498
H12	2.257	0.086	-0.391
H13	0.575	-1.571	2.185
H14	-0.830	-1.732	-0.980

SMILES: CSC/C(O)=C/F

atom	x (Å)	y (Å)	z (Å)
C1	0.030	1.075	-2.598
C2	0.094	1.103	-1.393
C3	0.161	1.088	0.038
C4	0.364	2.218	0.740
C5	0.006	-0.188	0.728
C6	-0.191	-1.345	0.098
N7	-0.336	-2.573	0.859
O8	-0.276	-2.528	2.079
O9	-0.512	-3.591	0.198
H10	-0.024	1.066	-3.658
H11	0.481	3.170	0.247
H12	0.411	2.186	1.819
H13	0.054	-0.186	1.808
H14	-0.261	-1.496	-0.965

SMILES: C#CC(=C)/C=C/[N+](=O)[O-]

atom	x (Å)	y (Å)	z (Å)
N1	-3.065	-2.319	-4.197
C2	-2.437	-1.921	-3.310
C3	-1.662	-1.430	-2.206
C4	-1.481	-2.229	-1.073
C5	-0.730	-1.751	-0.015
C6	-0.166	-0.474	-0.064
C7	0.649	-0.028	1.111
O8	1.043	-0.851	1.917
C9	0.963	1.411	1.272
C10	2.371	1.739	1.741
C11	1.235	1.883	2.683
C12	-0.354	0.317	-1.197
C13	-1.093	-0.158	-2.271
H14	-1.926	-3.213	-1.037
H15	-0.562	-2.354	0.866
H16	0.491	2.112	0.605
H17	2.824	2.627	1.330
H18	3.020	0.887	1.877
H19	1.130	1.129	3.449
H20	0.893	2.876	2.931
H21	0.089	1.299	-1.260
H22	-1.233	0.446	-3.155

SMILES: N#Cc1ccc(C(=O)C2CC2)cc1